Computed conformers (isolated molecules, atoms numbered as in the SMILES, hydrogens last, ±0.4 kJ/mol):

**CC#C/C=C/C=C\C(C)=O**

| conformer | shape | ΔE (kJ/mol) |
| --- | --- | --- |
| 1 | C4-C5-C6-C7 -180°; C6-C7-C8-C9 179° | 0.0 |
| 2 | C4-C5-C6-C7 179°; C6-C7-C8-C9 0° | 7.4 |
| 3 | C4-C5-C6-C7 0°; C6-C7-C8-C9 -180° | 21.6 |
| 4 | C4-C5-C6-C7 -19°; C6-C7-C8-C9 -162° | 21.8 |
| 5 | C4-C5-C6-C7 -42°; C6-C7-C8-C9 -38° | 24.3 |

**CC#C/C=C\C=C/C(C)=O**

| conformer | shape | ΔE (kJ/mol) |
| --- | --- | --- |
| 1 | C4-C5-C6-C7 180°; C6-C7-C8-C9 178° | 0.0 |
| 2 | C4-C5-C6-C7 -180°; C6-C7-C8-C9 -2° | 8.3 |
| 3 | C4-C5-C6-C7 -46°; C6-C7-C8-C9 -37° | 18.7 |
| 4 | C4-C5-C6-C7 -49°; C6-C7-C8-C9 144° | 26.4 |

**CC#C/C=C\C=C\C(C)=O**

| conformer | shape | ΔE (kJ/mol) |
| --- | --- | --- |
| 1 | C4-C5-C6-C7 180°; C6-C7-C8-C9 0° | 0.0 |
| 2 | C4-C5-C6-C7 180°; C6-C7-C8-C9 180° | 2.8 |
| 3 | C4-C5-C6-C7 179°; C6-C7-C8-C9 177° | 2.9 |
| 4 | C4-C5-C6-C7 6°; C6-C7-C8-C9 0° | 13.9 |
| 5 | C4-C5-C6-C7 -5°; C6-C7-C8-C9 -179° | 15.1 |